Computed bonds broken and formed (isolated molecules, 298.15 K, bond dissociation enthalpies in kJ/mol, ±1.9 kJ/mol):

C=CC=NC + hydrogen sulfide, S -> C=CC=NCS + hydrogen, [H][H]
Broken: C-H in C=CC=NC 349.1, S-H in hydrogen sulfide, S 380.5
Formed: C-S in C=CC=NCS 238.3, H-H in hydrogen, [H][H] 435.4
ΔH = 729.6 - 673.7 = 55.9 kJ/mol

C=CC=NCC#N + hydrogen fluoride, F -> C=CC=NCF + hydrogen cyanide, C#N
Broken: C-C in C=CC=NCC#N 417.9, F-H in hydrogen fluoride, F 570.3
Formed: C-F in C=CC=NCF 415.6, C-H in hydrogen cyanide, C#N 528.3
ΔH = 988.2 - 943.9 = 44.3 kJ/mol

C=CCC=NCC + hydrogen bromide, Br -> bromoethane, CCBr + C=CCC=N
Broken: C-N in C=CCC=NCC 314.2, Br-H in hydrogen bromide, Br 364.7
Formed: C-Br in bromoethane, CCBr 296.5, N-H in C=CCC=N 375.9
ΔH = 678.9 - 672.4 = 6.5 kJ/mol